Calculated deprotonation enthalpies of O=[N+]([O-])C(S)c1ccccc1 (gas phase, 298.15 K, ±0.02 eV)

ion formed	atom	deprotonation enthalpy (eV)
O=[N+]([O-])C([S-])c1ccccc1	S	14.372
O=[N+]([O-])[C-](S)c1ccccc1	C	14.539